# Computed conformers (gas phase, atoms numbered as in the SMILES, hydrogens last, ±0.4 kJ/mol)

## CSC/C(=N/O)C(F)F

conformer: shape | relative energy (kJ/mol)
1: C1-S2-C3-C4 -75°; S2-C3-C4-N5 97°; C4-N5-O6-H15 180°; C3-C4-C7-F8 13° | 0.00
2: C1-S2-C3-C4 87°; S2-C3-C4-N5 104°; C4-N5-O6-H15 -179°; C3-C4-C7-F8 89° | 4.08
3: C1-S2-C3-C4 153°; S2-C3-C4-N5 94°; C4-N5-O6-H15 179°; C3-C4-C7-F8 -105° | 9.15
4: C1-S2-C3-C4 66°; S2-C3-C4-N5 65°; C4-N5-O6-H15 179°; C3-C4-C7-F8 54° | 9.21

## CSC/C(=N\O)C(F)F

1: C1-S2-C3-C4 -64°; S2-C3-C4-N5 99°; C4-N5-O6-H15 178°; C3-C4-C7-F8 59° | 0.00
2: C1-S2-C3-C4 -86°; S2-C3-C4-N5 -74°; C4-N5-O6-H15 180°; C3-C4-C7-F8 58° | 0.18
3: C1-S2-C3-C4 -179°; S2-C3-C4-N5 83°; C4-N5-O6-H15 179°; C3-C4-C7-F8 54° | 5.41

## CSC/C(=N\O)Oc1ccccc1

1: C1-S2-C3-C4 -67°; S2-C3-C4-N5 102°; C4-N5-O6-H19 177°; C3-C4-O7-C8 170°; C4-O7-C8-C9 96° | 0.00
2: C1-S2-C3-C4 -68°; S2-C3-C4-N5 102°; C4-N5-O6-H19 177°; C3-C4-O7-C8 164°; C4-O7-C8-C9 107° | 0.05
3: C1-S2-C3-C4 -79°; S2-C3-C4-N5 -99°; C4-N5-O6-H19 179°; C3-C4-O7-C8 -170°; C4-O7-C8-C9 -107° | 2.82
4: C1-S2-C3-C4 -180°; S2-C3-C4-N5 -95°; C4-N5-O6-H19 180°; C3-C4-O7-C8 -175°; C4-O7-C8-C9 81° | 10.05